# Dissociation curves, calculated (gas phase, molecules kept rigid in the shapes that they have in contact, zero with the same shapes far apart, machine-learned potential, ±0.004 eV)

## indole, c1ccc2[nH]ccc2c1 and acrolein, C=CC=O, H···O

distance (Å): energy (eV)
1.60: -0.147
1.80: -0.301
2.00: -0.335
2.20: -0.317
2.40: -0.280
2.70: -0.221
3.00: -0.169
3.50: -0.109
4.00: -0.072
5.00: -0.035
6.00: -0.019
8.00: -0.008

## O=C(NO)NO and OC=O, O···H

1.27: -0.268
1.47: -0.740
1.67: -0.841
1.87: -0.787
2.07: -0.678
2.37: -0.506
2.67: -0.365
3.17: -0.211
3.67: -0.126
4.67: -0.052
5.67: -0.025
7.67: -0.009

## C=CC[C@@H]1CO1 and N-methylacetamide, CNC(C)=O, C···N

2.86: -0.150
3.06: -0.268
3.26: -0.295
3.46: -0.279
3.66: -0.247
3.96: -0.194
4.26: -0.149
4.76: -0.095
5.26: -0.062
6.26: -0.030
7.26: -0.018
9.26: -0.007

## C=CCC(C)=N and formaldehyde, C=O, N···C

2.48: -0.108
2.68: -0.174
2.88: -0.189
3.08: -0.181
3.28: -0.162
3.58: -0.129
3.88: -0.100
4.38: -0.065
4.88: -0.044
5.88: -0.021
6.88: -0.012
8.88: -0.005